## Electron affinities of radicals, calculated (isolated molecules, 298.15 K, machine-learned potential, ±1.8 kJ/mol)

radical: anion | electron affinity (kJ/mol)
NC(=O)[CH]NCF: NC(=O)[CH-]NCF | 135.2
[NH]C(=O)CNCF: [NH-]C(=O)CNCF | 304.6